## Calculated vibrations (gas phase, harmonic)

### CC(C)[C@@H]1C[C@H](O)N[C@@H]2CCC[C@]21C#N, C12H20N2O

Frequencies (harmonic, cm-1): 44, 85, 96, 127, 146, 153, 176, 196, 230, 246, 258, 277, 309, 318, 368, 403, 412, 427, 464, 488, 519, 528, 583, 651, 662, 692, 699, 786, 837, 864, 890, 912, 917, 930, 967, 977, 984, 1009, 1021, 1032, 1050, 1079, 1101, 1126, 1136, 1152, 1161, 1178, 1202, 1215, 1228, 1231, 1260, 1273, 1275, 1293, 1314, 1323, 1328, 1339, 1350, 1363, 1365, 1394, 1398, 1410, 1423, 1431, 1446, 1482, 1492, 1494, 1496, 1502, 1507, 1516, 1520, 1520, 2273, 2976, 2989, 3011, 3019, 3030, 3041, 3048, 3049, 3063, 3077, 3100, 3106, 3108, 3109, 3112, 3120, 3132, 3139, 3463, 3816
Zero-point energy: 818 kJ/mol
Entropy at 298.15 K (vibrations below 60 cm^-1 counted as 60): 498.1 J/(mol K)
Rotational constants (GHz): 0.707, 0.588, 0.430

### CNS(=O)(=O)CCN, C3H10N2O2S

Frequencies (harmonic, cm-1): 71, 104, 138, 189, 226, 236, 272, 300, 348, 441, 470, 506, 551, 673, 772, 817, 864, 899, 972, 1005, 1086, 1107, 1135, 1157, 1162, 1196, 1267, 1311, 1360, 1393, 1432, 1450, 1458, 1484, 1510, 1512, 1528, 1661, 3013, 3015, 3061, 3112, 3116, 3124, 3168, 3493, 3504, 3590
Zero-point energy: 396 kJ/mol
Entropy at 298.15 K (vibrations below 60 cm^-1 counted as 60): 394.9 J/(mol K)
Rotational constants (GHz): 2.326, 1.570, 1.228

### N[C@@H](O)/C=C\C(=O)[N+](=O)[O-], C4H6N2O4

Frequencies (harmonic, cm-1): 16, 40, 102, 139, 204, 272, 296, 355, 381, 420, 435, 490, 500, 546, 582, 748, 796, 833, 860, 877, 964, 1010, 1058, 1074, 1128, 1187, 1244, 1326, 1358, 1388, 1406, 1461, 1628, 1665, 1676, 1832, 3063, 3173, 3250, 3507, 3597, 3789
Zero-point energy: 303 kJ/mol
Entropy at 298.15 K (vibrations below 60 cm^-1 counted as 60): 413.4 J/(mol K)
Rotational constants (GHz): 3.471, 0.677, 0.598

### CC(=O)[C@@H](O)C(=O)OCCN, C6H11NO4

Frequencies (harmonic, cm-1): 24, 34, 59, 76, 146, 164, 176, 229, 272, 289, 325, 340, 398, 443, 483, 503, 522, 568, 681, 777, 835, 862, 879, 922, 950, 1005, 1018, 1048, 1113, 1140, 1157, 1210, 1227, 1238, 1270, 1308, 1334, 1351, 1397, 1401, 1434, 1449, 1467, 1475, 1506, 1510, 1667, 1777, 1784, 3002, 3051, 3076, 3081, 3089, 3126, 3144, 3173, 3501, 3594, 3724
Zero-point energy: 471 kJ/mol
Entropy at 298.15 K (vibrations below 60 cm^-1 counted as 60): 461.6 J/(mol K)
Rotational constants (GHz): 1.636, 0.772, 0.592

### N#Cc1cnccc1CO, C7H6N2O

Frequencies (harmonic, cm-1): 72, 122, 131, 196, 235, 243, 363, 401, 466, 468, 581, 584, 614, 736, 772, 833, 860, 956, 1008, 1040, 1067, 1102, 1180, 1206, 1218, 1257, 1277, 1278, 1336, 1439, 1459, 1506, 1528, 1607, 1641, 2277, 3011, 3047, 3183, 3187, 3234, 3869
Zero-point energy: 315 kJ/mol
Entropy at 298.15 K (vibrations below 60 cm^-1 counted as 60): 387.4 J/(mol K)
Rotational constants (GHz): 1.555, 1.493, 0.765